Calculated bond strengths (isolated molecules, 298.15 K, some bonds left out, from a machine-learned potential, ±0.5 kcal/mol)

**N#CCC(N)CS**

{"bond": "C-C", "radicals_formed": "[CH2]C#N + N[CH]CS", "bond_dissociation_enthalpy_kcal_per_mol": 75.7}
{"bond": "C-S", "radicals_formed": "[CH2]C(N)CC#N + [SH] (sulfanyl radical)", "bond_dissociation_enthalpy_kcal_per_mol": 75.8}
{"bond": "C-C", "radicals_formed": "N#CC[CH]N + [CH2]S", "bond_dissociation_enthalpy_kcal_per_mol": 77.7}
{"bond": "S-H", "radicals_formed": "N#CCC(N)C[S] + [H] (hydrogen atom)", "bond_dissociation_enthalpy_kcal_per_mol": 87.2}
{"bond": "C-N", "radicals_formed": "N#CC[CH]CS + [NH2] (amino radical)", "bond_dissociation_enthalpy_kcal_per_mol": 87.2}
{"bond": "C-H", "radicals_formed": "N#CC[C](N)CS + [H] (hydrogen atom)", "bond_dissociation_enthalpy_kcal_per_mol": 90.1}
{"bond": "C-H", "radicals_formed": "N#CCC(N)[CH]S + [H] (hydrogen atom)", "bond_dissociation_enthalpy_kcal_per_mol": 93.0}
{"bond": "C-H", "radicals_formed": "N#C[CH]C(N)CS + [H] (hydrogen atom)", "bond_dissociation_enthalpy_kcal_per_mol": 94.1}
{"bond": "N-H", "radicals_formed": "N#CCC([NH])CS + [H] (hydrogen atom)", "bond_dissociation_enthalpy_kcal_per_mol": 101.5}
{"bond": "C-C", "radicals_formed": "[C]#N + [CH2]C(N)CS", "bond_dissociation_enthalpy_kcal_per_mol": 121.6}

**C=COB(O)C(O)Cc1cncnn1**

{"bond": "C-C", "radicals_formed": "C=COB(O)[CH]O + [CH2]c1cncnn1", "bond_dissociation_enthalpy_kcal_per_mol": 70.3}
{"bond": "C-H", "radicals_formed": "C=COB(O)[C](O)Cc1cncnn1 + [H] (hydrogen atom)", "bond_dissociation_enthalpy_kcal_per_mol": 82.8}
{"bond": "C-H", "radicals_formed": "C=COB(O)C(O)[CH]c1cncnn1 + [H] (hydrogen atom)", "bond_dissociation_enthalpy_kcal_per_mol": 87.9}
{"bond": "C-O", "radicals_formed": "C=COB(O)[CH]Cc1cncnn1 + [OH] (hydroxyl radical)", "bond_dissociation_enthalpy_kcal_per_mol": 90.9}
{"bond": "C-B", "radicals_formed": "C=CO[B]O + O[CH]Cc1cncnn1", "bond_dissociation_enthalpy_kcal_per_mol": 99.7}
{"bond": "C-C", "radicals_formed": "[CH2]C(O)B(O)OC=C + [c]1cncnn1", "bond_dissociation_enthalpy_kcal_per_mol": 104.9}
{"bond": "C-H", "radicals_formed": "C=COB(O)C(O)Cc1[c]ncnn1 + [H] (hydrogen atom)", "bond_dissociation_enthalpy_kcal_per_mol": 105.1}
{"bond": "O-H", "radicals_formed": "C=COB(O)C([O])Cc1cncnn1 + [H] (hydrogen atom)", "bond_dissociation_enthalpy_kcal_per_mol": 105.6}
{"bond": "C-O", "radicals_formed": "[CH]=C (vinyl radical) + [O]B(O)C(O)Cc1cncnn1", "bond_dissociation_enthalpy_kcal_per_mol": 108.7}
{"bond": "C-H", "radicals_formed": "C=COB(O)C(O)Cc1cn[c]nn1 + [H] (hydrogen atom)", "bond_dissociation_enthalpy_kcal_per_mol": 110.8}
{"bond": "C-H", "radicals_formed": "C=[C]OB(O)C(O)Cc1cncnn1 + [H] (hydrogen atom)", "bond_dissociation_enthalpy_kcal_per_mol": 110.9}
{"bond": "O-H", "radicals_formed": "C=COB([O])C(O)Cc1cncnn1 + [H] (hydrogen atom)", "bond_dissociation_enthalpy_kcal_per_mol": 114.8}
{"bond": "C-H", "radicals_formed": "[CH]=COB(O)C(O)Cc1cncnn1 + [H] (hydrogen atom)", "bond_dissociation_enthalpy_kcal_per_mol": 115.2}
{"bond": "B-O", "radicals_formed": "C=C[O] + O[B]C(O)Cc1cncnn1", "bond_dissociation_enthalpy_kcal_per_mol": 117.8}